Enthalpies of isomers, calculated (gas phase, 298.15 K, from a machine-learned potential, ±0.9 kJ/mol):

C8H17OPS

isomer,enthalpy above the lowest of these (kJ/mol)
CP(C)[C@@H]1CC[C@H]([S@@](C)=O)C1,3
CP(C)[C@@H]1CC[C@H]([S@](C)=O)C1,3
CP(C)[C@@H]1CC[C@@H]([S@](C)=O)C1,1
CP(C)[C@@H]1CC[C@@H]([S@@](C)=O)C1,0

C10H18O

isomer,enthalpy above the lowest of these (kJ/mol)
C[C@@H]1CCC[C@@H]2CCCO[C@@H]21,43
C[C@@H]1CCC[C@H]2CCCO[C@H]21,13
C[C@@H]1CCC[C@H]2CCCO[C@@H]21,8
C[C@@H]1CCC[C@@H]2CCCO[C@H]21,0

C6H8ClF

isomer,enthalpy above the lowest of these (kJ/mol)
C#CCC[C@@H](F)CCl,125
CC#C[C@@H](Cl)CCF,124
F[C@@H]1C[C@@H]1/C=C/CCl,118
FCC1=C[C@@H](CCl)C1,113
CC#CC[C@@H](F)CCl,111
C=C(/C=C/CCl)CF,73
FC/C=C/C=C/CCl,73
F[C@@H]1CCC=C1CCl,0